One bond to hydrogen stretched or pressed, calculated positions (Å) and forces (eV/Å, ±0.009). Atoms in the order of the SMILES, hydrogens last

molecule,bond,relaxed length (Å),length (Å),"force on H, away from its neighbour (eV/Å)",energy above the relaxed shape (eV)
O=C/C=C\C=C/S,S7–H13,1.335,1.468,-2.537,0.191
CO[C@@](O)(CCF)c1ccncc1,C1–H16,1.091,0.961,6.336,0.365
CS(=O)(=O)/C=C/CS,C1–H10,1.087,1.304,-4.059,0.537

# O=C/C=C\C=C/S

13
positions, forces
O 2.206 -1.915 2.301 0.001 0.007 -0.002
C 1.347 -1.429 1.594 0.002 -0.010 0.002
C 1.561 -0.213 0.807 0.004 -0.011 0.014
C 0.635 0.360 0.009 -0.012 0.017 -0.019
C -0.716 -0.101 -0.223 0.003 0.013 -0.001
C -1.586 0.523 -1.039 -0.028 -0.008 -0.010
S -1.219 1.979 -1.938 -2.252 0.183 -1.115
H 0.358 -1.907 1.525 0.004 0.005 0.000
H 2.545 0.228 0.900 0.003 0.003 -0.001
H 0.928 1.262 -0.518 -0.001 -0.014 0.007
H -1.067 -0.991 0.277 -0.004 0.000 -0.006
H -2.582 0.129 -1.170 0.009 -0.006 0.009
H -2.532 2.084 -2.586 2.269 -0.180 1.121

# CO[C@@](O)(CCF)c1ccncc1

25
positions, forces
C -2.202 1.088 -0.171 0.790 4.979 3.263
O -1.150 0.896 0.766 0.119 0.038 0.145
C 0.113 0.650 0.189 -0.045 -0.009 0.000
O 0.481 1.664 -0.705 0.021 0.031 0.011
C 1.082 0.560 1.370 -0.001 0.002 0.020
C 1.029 1.756 2.288 -0.004 -0.017 0.006
F 1.397 2.916 1.588 0.010 0.023 -0.009
C 0.116 -0.657 -0.583 -0.027 0.005 0.015
C 0.792 -0.804 -1.785 0.039 0.021 -0.061
C 0.777 -2.045 -2.414 -0.029 -0.026 0.020
N 0.146 -3.119 -1.933 0.016 0.018 -0.012
C -0.502 -2.963 -0.774 0.005 0.006 0.005
C -0.544 -1.769 -0.067 -0.008 0.009 0.002
H -3.093 1.288 0.416 0.013 0.097 0.030
H -1.991 1.931 -0.825 -0.010 0.102 0.062
H -2.341 0.301 -0.704 -0.877 -5.217 -3.488
H 0.743 2.429 -0.182 -0.011 -0.025 -0.016
H 2.089 0.423 0.978 0.008 0.000 -0.002
H 0.829 -0.321 1.962 -0.001 -0.001 -0.005
H 1.731 1.651 3.111 0.002 -0.007 -0.001
H 0.025 1.921 2.667 -0.003 0.000 0.001
H 1.312 0.032 -2.227 -0.015 -0.020 0.018
H 1.294 -2.183 -3.355 0.004 0.003 0.000
H -1.013 -3.838 -0.395 -0.001 -0.006 0.003
H -1.096 -1.699 0.860 0.004 -0.007 -0.006

# CS(=O)(=O)/C=C/CS

16
positions, forces
C 1.265 1.287 -1.778 0.123 1.146 -3.336
S 0.129 -0.066 -1.794 0.019 0.065 -0.306
O -1.178 0.460 -2.055 -0.012 -0.015 0.031
O 0.684 -1.090 -2.630 -0.024 0.002 0.066
C 0.173 -0.653 -0.143 0.073 0.019 0.020
C -0.885 -0.506 0.652 -0.020 0.018 0.003
C -0.935 -1.013 2.050 -0.019 -0.022 0.011
S -1.138 0.348 3.239 -0.016 -0.008 0.003
H 0.885 2.060 -1.117 0.000 0.090 -0.140
H 1.323 1.720 -3.007 -0.199 -1.365 3.818
H 2.240 0.930 -1.459 0.051 0.051 -0.156
H 1.079 -1.173 0.142 -0.008 -0.002 0.001
H -1.753 0.022 0.276 -0.007 0.003 -0.002
H -1.819 -1.635 2.198 0.015 0.012 -0.006
H -0.057 -1.603 2.300 0.005 -0.005 -0.004
H -0.005 0.982 2.919 0.017 0.012 -0.003